Computed bonds broken and formed (gas phase, 298.15 K, bond dissociation enthalpies in kJ/mol, from a machine-learned potential, ±2 kJ/mol)

Nc1cscc1Cl + C (methane) → CN (methylamine) + Clc1ccsc1: ΔH 45 kJ/mol
  broken: N-C in Nc1cscc1Cl 449, C-H in C (methane) 438
  formed: N-C in CN (methylamine) 352, C-H in Clc1ccsc1 490

CC(=O)OCOCO + CCl (chloromethane) → CO (methanol) + CC(=O)OCOCCl: ΔH 39 kJ/mol
  broken: O-C in CC(=O)OCOCO 422, C-Cl in CCl (chloromethane) 350
  formed: O-C in CO (methanol) 384, C-Cl in CC(=O)OCOCCl 349

C#CCC(C)C[N+](=O)[O-] + C (methane) → CC[N+](=O)[O-] + C#CCCC: ΔH 19 kJ/mol
  broken: C-C in C#CCC(C)C[N+](=O)[O-] 379, C-H in C (methane) 438
  formed: C-C in CC[N+](=O)[O-] 381, C-H in C#CCCC 417